Tautomeric equilibria, computed (gas phase, 298.15 K, machine-learned potential, ±0.4 kcal/mol):

tautomer A: tautomer B; ΔH (A to B) (kcal/mol); ΔG (A to B) (kcal/mol)
CC(C)C1CCOC1=O: CC(C)C1=C(O)OCC1; 24.3; 23.5
CC(=O)CCS(=O)(=O)O: CC(O)=CCS(=O)(=O)O; 10.2; 10.3
CC(=O)CCS(=O)(=O)O: C=C(O)CCS(=O)(=O)O; 12.7; 14.1
O=CC1CC(=O)OC1=O: O=C1OC(O)=CC1=CO; 15.3; 16.1
O=CC1CC(=O)OC1=O: O=C1CC(=CO)C(=O)O1; -2.1; -1.2
O=CC1CC(=O)OC1=O: O=CC1=C(O)OC(=O)C1; 6.9; 8.0